# Calculated enthalpies of isomers of C9H11FO2S (isolated molecules, 298.15 K, ±2 kJ/mol)

isomer,enthalpy above the lowest of these (kJ/mol)
CS(=O)(=O)[C@@H](CF)c1ccccc1,14.8
CS(=O)(=O)c1cccc(CCF)c1,14.5
CS(=O)(=O)CCc1cccc(F)c1,0.0